# Reaction enthalpies from bond strengths, computed (isolated molecules, 298.15 K, bond dissociation enthalpies in kcal/mol, ±0.5 kcal/mol)

CC(C)(C)c1nnsn1 + S -> CS + CC(C)c1nnsn1: ΔH 6.4 kcal/mol
  broken: C-C in CC(C)(C)c1nnsn1 75.9, S-H in S 90.9
  formed: C-S in CS 74.4, C-H in CC(C)c1nnsn1 86.0